## Computed tautomers (isolated molecules, 298.15 K, ±1.2 to 3 kJ/mol)

tautomer A	tautomer B	ΔH (A to B) (kJ/mol)	ΔG (A to B) (kJ/mol)	B at equilibrium (%)
CC(=O)c1cccc(NCCN)c1	C=C(O)c1cccc(NCCN)c1	55.0	56.6	<1
C#CC(N)(O)CNC(C)=O	C#CC(N)(O)CN=C(C)O	55.0	54.7	<1
C#CC(N)(O)CNC(C)=O	C#CC(N)(O)CNC(=C)O	107.9	108.9	<1
NC(=O)c1cccc(Cl)n1	N=C(O)c1cccc(Cl)n1	50.3	52.6	<1
COC(=O)c1cc(OC(C)=O)nc(C(=O)OC)n1	C=C(O)Oc1cc(C(=O)OC)nc(C(=O)OC)n1	77.5	81.9	<1
C#CC(NC(=O)c1ccccc1)C(=O)O	C#CC(NC(=O)c1ccccc1)=C(O)O	47.4	48.4	<1
C#CC(NC(=O)c1ccccc1)C(=O)O	C#CC(N=C(O)c1ccccc1)=C(O)O	84.2	84.1	<1
C#CC(NC(=O)c1ccccc1)C(=O)O	C#CC(N=C(O)c1ccccc1)C(=O)O	48.2	47.3	<1
Oc1ccn[nH]1	O=C1CC=NN1	-9.1	-9.8	98
Oc1ccn[nH]1	Oc1cc[nH]n1	-16.5	-15.5	>99
Oc1ccn[nH]1	O=c1cc[nH][nH]1	14.6	16.2	<1
Oc1ccn[nH]1	OC1=NN=CC1	49.2	50.2	<1
C=Cc1cccc(S)n1	C=Cc1cccc(=S)[nH]1	6.1	6.8	6